Calculated conformers (gas phase, atoms numbered as in the SMILES, hydrogens last, ±0.1 kcal/mol)

**COB(O)C(C)(C)c1cnc(Oc2nnsn2)cc1Br**

{"conformer": "1", "shape": "C1-O2-B3-O4 4°; O2-B3-O4-H24 -4°; O2-B3-C5-C6 21°; B3-C5-C8-C9 130°; N10-C11-O12-C13 24°", "relative_energy_kcal_per_mol": 0.00}
{"conformer": "2", "shape": "C1-O2-B3-O4 -6°; O2-B3-O4-H24 2°; O2-B3-C5-C6 -163°; B3-C5-C8-C9 130°; N10-C11-O12-C13 -32°", "relative_energy_kcal_per_mol": 0.26}
{"conformer": "3", "shape": "C1-O2-B3-O4 4°; O2-B3-O4-H24 -179°; O2-B3-C5-C6 23°; B3-C5-C8-C9 128°; N10-C11-O12-C13 125°", "relative_energy_kcal_per_mol": 0.46}
{"conformer": "4", "shape": "C1-O2-B3-O4 4°; O2-B3-O4-H24 -4°; O2-B3-C5-C6 21°; B3-C5-C8-C9 130°; N10-C11-O12-C13 44°", "relative_energy_kcal_per_mol": 0.48}
{"conformer": "5", "shape": "C1-O2-B3-O4 -5°; O2-B3-O4-H24 178°; O2-B3-C5-C6 -166°; B3-C5-C8-C9 130°; N10-C11-O12-C13 -111°", "relative_energy_kcal_per_mol": 0.58}

**COB(O)[C@@H](CC1C[C@@H](O)[C@H](O)C1)OC(C)(C)CN**

{"conformer": "1", "shape": "C1-O2-B3-O4 0°; O2-B3-O4-H23 -180°; O2-B3-C5-C6 78°; B3-C5-C6-C7 177°; C5-C6-C7-C8 -80°; hydrogen bond O4-H···O14 2.16 Å; hydrogen bond N19-H···O4 2.29 Å", "relative_energy_kcal_per_mol": 0.00}
{"conformer": "2", "shape": "C1-O2-B3-O4 178°; O2-B3-O4-H23 179°; O2-B3-C5-C6 78°; B3-C5-C6-C7 -174°; C5-C6-C7-C8 65°; hydrogen bond O4-H···O14 2.15 Å", "relative_energy_kcal_per_mol": 1.05}
{"conformer": "3", "shape": "C1-O2-B3-O4 -179°; O2-B3-O4-H23 172°; O2-B3-C5-C6 71°; B3-C5-C6-C7 -178°; C5-C6-C7-C8 67°; hydrogen bond O4-H···O14 2.28 Å; hydrogen bond O4-H···N19 2.15 Å", "relative_energy_kcal_per_mol": 1.06}
{"conformer": "4", "shape": "C1-O2-B3-O4 179°; O2-B3-O4-H23 178°; O2-B3-C5-C6 79°; B3-C5-C6-C7 -176°; C5-C6-C7-C8 64°; hydrogen bond O4-H···O14 2.16 Å", "relative_energy_kcal_per_mol": 1.55}